Distorted molecules, computed forces (eV/Å, ±0.009) and positions (Å). Atoms in the order of the SMILES, hydrogens last

## CC(=O)N[C@@H]1C(=O)NC(=O)[C@H]1S

Energy above the relaxed shape: 11.638 eV

atom	Fx (eV/Å)	Fy (eV/Å)	Fz (eV/Å)	x (Å)	y (Å)	z (Å)
C1	9.479	-11.953	2.935	0.754	2.360	1.899
C2	-0.622	4.498	8.949	0.535	1.234	0.729
O3	0.370	-0.082	-5.561	0.567	1.634	-0.350
N4	0.628	-6.614	0.517	-0.031	0.190	1.324
C5	5.098	4.055	2.180	-0.110	-0.964	0.273
C6	17.297	5.097	33.524	1.043	-1.199	-0.814
O7	-6.149	-1.389	-3.286	2.388	-1.033	-0.194
N8	-8.628	-3.623	-31.649	0.712	-1.279	-1.814
C9	1.733	-0.119	-3.190	-0.769	-1.028	-1.960
O10	-0.412	-0.211	2.482	-1.190	-0.946	-3.092
C11	-10.343	3.244	-7.008	-1.130	-0.746	-0.538
S12	1.534	-0.226	2.532	-2.841	-1.640	-0.335
H13	-4.477	11.752	-3.858	0.442	3.161	1.706
H14	-4.187	0.125	0.568	2.164	2.424	1.788
H15	0.211	-1.004	-1.257	0.554	2.262	3.007
H16	-0.200	1.920	-4.094	0.180	-0.191	2.395
H17	-0.180	-5.305	3.316	-0.123	-1.849	0.653
H18	-1.752	0.896	3.547	1.289	-1.493	-2.796
H19	0.740	-1.556	1.022	-1.468	0.353	-0.722
H20	-0.143	0.496	-1.673	-3.387	-1.514	-1.492

## COCCN(C)C(=O)COC(C)=O

Energy above the relaxed shape: 1.714 eV

atom	Fx (eV/Å)	Fy (eV/Å)	Fz (eV/Å)	x (Å)	y (Å)	z (Å)
C1	0.035	0.985	0.322	-2.681	-1.224	-2.136
O2	-4.021	-2.239	2.221	-1.451	-1.730	-1.616
C3	2.390	3.921	-6.786	-0.377	-1.116	-2.007
C4	1.309	0.288	2.829	0.879	-1.605	-1.443
N5	1.683	2.536	-0.959	0.805	-1.286	0.047
C6	2.344	-0.574	2.248	0.092	-2.128	0.925
C7	-1.068	-2.511	0.607	1.187	0.028	0.430
O8	0.618	0.752	-1.253	1.656	0.842	-0.306
C9	-0.354	-2.388	-1.215	1.001	0.384	1.932
O10	0.940	0.705	0.866	1.220	1.723	2.090
C11	-3.692	1.769	-2.267	0.317	2.527	1.595
C12	-2.578	-2.316	4.165	0.794	4.021	1.613
O13	3.555	0.623	1.663	-0.801	2.177	1.117
H14	0.059	-0.610	0.289	-2.761	-0.130	-1.940
H15	1.249	0.183	-0.217	-3.585	-1.735	-1.720
H16	-0.069	-0.446	-0.457	-2.664	-1.277	-3.215
H17	-0.101	-0.877	0.837	-0.417	0.017	-2.001
H18	0.057	-0.127	2.019	-0.287	-1.216	-3.226
H19	-0.001	-0.080	0.236	0.970	-2.682	-1.569
H20	-1.397	-0.180	-0.246	1.844	-1.129	-1.764
H21	-0.457	-1.304	-0.581	0.309	-3.115	0.619
H22	-0.834	0.457	-1.052	0.591	-2.154	1.952
H23	-1.617	0.153	0.115	-0.930	-1.924	1.000
H24	0.027	0.188	0.369	-0.007	0.076	2.201
H25	-0.251	0.380	0.176	1.755	-0.190	2.482
H26	2.718	0.497	-2.524	1.504	4.136	0.918
H27	-0.233	-0.020	-1.228	1.195	4.205	2.653
H28	-0.313	0.240	-0.180	-0.058	4.648	1.445